Conformers (computed, gas phase, atoms numbered as in the SMILES, hydrogens last, from a machine-learned potential, ±0.1 kcal/mol)

**CO[C@@H]1C[C@H](CO)[C@]2(OC)[C@@H](/C=N/O)[C@@H]3[C@H](C[C@@]3(N)[N+](=O)[O-])[C@@H]2N1**

conformer,shape,relative energy (kcal/mol)
1,C1-O2-C3-C4 56°; C4-C5-C6-O7 70°; C5-C6-O7-H34 -78°; C5-C8-O9-C10 46°; C8-C11-C12-N13 -122°; O2 on C3 equatorial; C6 on C5 equatorial; O9 on C8 equatorial; C11 on C8 axial; C16 on C23 equatorial,0.00
2,C1-O2-C3-C4 -76°; C4-C5-C6-O7 69°; C5-C6-O7-H34 -175°; C5-C8-O9-C10 45°; C8-C11-C12-N13 -120°; O2 on C3 equatorial; C6 on C5 equatorial; O9 on C8 equatorial; C11 on C8 axial; C16 on C23 equatorial,0.08
3,C1-O2-C3-C4 -179°; C4-C5-C6-O7 155°; C5-C6-O7-H34 -73°; C5-C8-O9-C10 -56°; C8-C11-C12-N13 -131°,1.76
4,C1-O2-C3-C4 -75°; C4-C5-C6-O7 -53°; C5-C6-O7-H34 178°; C5-C8-O9-C10 49°; C8-C11-C12-N13 137°; O2 on C3 equatorial; C6 on C5 equatorial; O9 on C8 equatorial; C11 on C8 axial; C16 on C23 equatorial; hydrogen bond N19-H···N13 2.13 Å,2.04
5,C1-O2-C3-C4 -172°; C4-C5-C6-O7 169°; C5-C6-O7-H34 42°; C5-C8-O9-C10 72°; C8-C11-C12-N13 121°; O2 on C3 equatorial; C6 on C5 equatorial; O9 on C8 equatorial; C11 on C8 axial; C16 on C23 equatorial; hydrogen bond O7-H···O9 1.98 Å; hydrogen bond N19-H···N13 2.02 Å,3.60

**CO[C@@H]1C[C@@H](CS(N)(=O)=O)[C@](S)(NS(=O)(=O)c2nncs2)[C@H]1O**

conformer,shape,relative energy (kcal/mol)
1,C1-O2-C3-C4 -175°; C4-C5-C6-S7 -170°; C5-C6-S7-N8 -99°; C6-S7-N8-H33 77°; C5-C11-S12-H35 131°; hydrogen bond N8-H···N18 1.97 Å; hydrogen bond N13-H···O9 1.86 Å; hydrogen bond O23-H···O15 1.89 Å,0.00
2,C1-O2-C3-C4 -174°; C4-C5-C6-S7 -162°; C5-C6-S7-N8 55°; C6-S7-N8-H33 133°; C5-C11-S12-H35 152°; hydrogen bond N8-H···N18 2.09 Å; hydrogen bond N13-H···O9 1.83 Å; hydrogen bond O23-H···O16 1.93 Å,0.10
3,C1-O2-C3-C4 -175°; C4-C5-C6-S7 -162°; C5-C6-S7-N8 177°; C6-S7-N8-H33 -116°; C5-C11-S12-H35 141°; hydrogen bond N13-H···O9 1.88 Å; hydrogen bond O23-H···O16 2.01 Å,2.65
4,C1-O2-C3-C4 -175°; C4-C5-C6-S7 -139°; C5-C6-S7-N8 -65°; C6-S7-N8-H33 149°; C5-C11-S12-H35 -63°; hydrogen bond O23-H···O15 1.96 Å,3.70
5,C1-O2-C3-C4 -174°; C4-C5-C6-S7 -90°; C5-C6-S7-N8 179°; C6-S7-N8-H33 -118°; C5-C11-S12-H35 -60°; hydrogen bond O23-H···O15 1.98 Å,5.83

**CO[C@@H]1C[C@H](CS(N)(=O)=O)[C@@](S)(NS(=O)(=O)c2nncs2)[C@H]1O**

conformer,shape,relative energy (kcal/mol)
1,C1-O2-C3-C4 -168°; C4-C5-C6-S7 169°; C5-C6-S7-N8 -51°; C6-S7-N8-H33 -121°; C5-C11-S12-H35 -80°; hydrogen bond N13-H···O9 1.83 Å; hydrogen bond O23-H···O16 1.86 Å,0.00
2,C1-O2-C3-C4 -165°; C4-C5-C6-S7 153°; C5-C6-S7-N8 -57°; C6-S7-N8-H33 118°; C5-C11-S12-H35 -76°; hydrogen bond N13-H···O10 1.83 Å; hydrogen bond O23-H···O15 2.04 Å,0.23
3,C1-O2-C3-C4 -168°; C4-C5-C6-S7 166°; C5-C6-S7-N8 -176°; C6-S7-N8-H33 -115°; C5-C11-S12-H35 -80°; hydrogen bond N13-H···O10 1.88 Å; hydrogen bond O23-H···O16 1.87 Å,0.48
4,C1-O2-C3-C4 -73°; C4-C5-C6-S7 151°; C5-C6-S7-N8 -59°; C6-S7-N8-H33 -113°; C5-C11-S12-H35 -80°; hydrogen bond N13-H···O9 1.84 Å; hydrogen bond O23-H···O15 2.06 Å,1.02
5,C1-O2-C3-C4 -164°; C4-C5-C6-S7 84°; C5-C6-S7-N8 -178°; C6-S7-N8-H33 116°; C5-C11-S12-H35 -80°; hydrogen bond O23-H···O15 2.28 Å,2.87